# Calculated bond lengths and angles (gas phase, atoms numbered as in the SMILES, hydrogens last)

## NCc1cccc(C[C@H]2CO2)c1

bond,length (Å)
N1-C2,1.465
C2-C3,1.508
C3:C4,1.395
C4:C5,1.389
C5:C6,1.391
C6:C7,1.393
C7-C8,1.506
C8-C9,1.504
C9-C10,1.460
C10-O11,1.432
C7:C12,1.395
C12:C3,1.393
O11-C9,1.430

angle,value (degrees)
N1-C2-C3,114.7
C2-C3-C4,120.8
C2-C3-C12,120.3
C4-C3-C12,118.9
C3-C4-C5,120.4
C4-C5-C6,120.1
C5-C6-C7,120.4
C6-C7-C8,121.1
C6-C7-C12,118.9
C8-C7-C12,120.0
C7-C8-C9,111.5
C8-C9-C10,121.8
C8-C9-O11,115.9
C10-C9-O11,59.4

## Nc1ccc(-c2cccc(CC(F)(F)F)c2)cc1

bond,length (Å)
N1-C2,1.396
C2:C3,1.396
C3:C4,1.387
C4:C5,1.397
C5-C6,1.477
C6:C7,1.398
C7:C8,1.389
C8:C9,1.390
C9:C10,1.393
C10-C11,1.504
C11-C12,1.508
C12-F13,1.337
C12-F14,1.340
C12-F15,1.338
C10:C16,1.392
C5:C17,1.397
C17:C18,1.387
C18:C2,1.396
C16:C6,1.397

angle,value (degrees)
N1-C2-C3,120.7
N1-C2-C18,120.7
C3-C2-C18,118.5
C2-C3-C4,120.5
C3-C4-C5,121.3
C4-C5-C6,121.3
C4-C5-C17,117.7
C6-C5-C17,121.0
C5-C6-C7,121.0
C5-C6-C16,120.6
C7-C6-C16,118.4
C6-C7-C8,120.6
C7-C8-C9,120.3
C8-C9-C10,119.9

## Nc1cccc(CC2CC2)c1

bond,length (Å)
N1-C2,1.398
C2:C3,1.396
C3:C4,1.388
C4:C5,1.390
C5:C6,1.395
C6-C7,1.504
C7-C8,1.519
C8-C9,1.500
C9-C10,1.507
C6:C11,1.393
C11:C2,1.396
C10-C8,1.501

angle,value (degrees)
N1-C2-C3,120.5
N1-C2-C11,120.4
C3-C2-C11,119.0
C2-C3-C4,119.9
C3-C4-C5,120.8
C4-C5-C6,120.0
C5-C6-C7,120.7
C5-C6-C11,119.0
C7-C6-C11,120.3
C6-C7-C8,114.9
C7-C8-C9,122.1
C7-C8-C10,122.0
C9-C8-C10,60.3
C8-C9-C10,59.9

## Nc1cccc(CCC(=O)O)c1

bond,length (Å)
N1-C2,1.397
C2:C3,1.395
C3:C4,1.388
C4:C5,1.389
C5:C6,1.395
C6-C7,1.506
C7-C8,1.528
C8-C9,1.504
C9=O10,1.204
C9-O11,1.347
C6:C12,1.392
C12:C2,1.396

angle,value (degrees)
N1-C2-C3,120.6
N1-C2-C12,120.2
C3-C2-C12,119.1
C2-C3-C4,120.0
C3-C4-C5,120.7
C4-C5-C6,119.9
C5-C6-C7,120.1
C5-C6-C12,119.3
C7-C6-C12,120.5
C6-C7-C8,111.9
C7-C8-C9,112.3
C8-C9-O10,125.6
C8-C9-O11,112.0
O10-C9-O11,122.4

## Nc1cccc(CCF)c1

bond,length (Å)
N1-C2,1.396
C2:C3,1.396
C3:C4,1.388
C4:C5,1.390
C5:C6,1.394
C6-C7,1.505
C7-C8,1.514
C8-F9,1.389
C6:C10,1.392
C10:C2,1.396

angle,value (degrees)
N1-C2-C3,120.5
N1-C2-C10,120.5
C3-C2-C10,118.9
C2-C3-C4,120.1
C3-C4-C5,120.7
C4-C5-C6,119.8
C5-C6-C7,120.5
C5-C6-C10,119.4
C7-C6-C10,120.1
C6-C7-C8,110.2
C7-C8-F9,109.8
C6-C10-C2,121.2